## Bond lengths and angles (computed, isolated molecules, atoms numbered as in the SMILES, hydrogens last)

### O=[N+]([O-])c1c(Br)ccc(O)c1Br

bond: length (Å)
O1=N2: 1.219
N2-O3: 1.219
N2-C4: 1.466
C4:C5: 1.383
C5-Br6: 1.877
C5:C7: 1.391
C7:C8: 1.384
C8:C9: 1.394
C9-O10: 1.347
C9:C11: 1.394
C11-Br12: 1.879
C11:C4: 1.389

angle: value (degrees)
O1-N2-O3: 126.6
O1-N2-C4: 116.7
O3-N2-C4: 116.7
N2-C4-C5: 119.8
N2-C4-C11: 118.8
C5-C4-C11: 121.4
C4-C5-Br6: 120.7
C4-C5-C7: 118.8
Br6-C5-C7: 120.5
C5-C7-C8: 120.3
C7-C8-C9: 120.8
C8-C9-O10: 118.0
C8-C9-C11: 119.0
O10-C9-C11: 123.0

### CC(=O)Oc1cscc1O

bond: length (Å)
C1-C2: 1.498
C2=O3: 1.197
C2-O4: 1.363
O4-C5: 1.383
C5:C6: 1.364
C6:S7: 1.712
S7:C8: 1.714
C8:C9: 1.360
C9-O10: 1.357
C9:C5: 1.426

angle: value (degrees)
C1-C2-O3: 126.2
C1-C2-O4: 109.9
O3-C2-O4: 123.8
C2-O4-C5: 121.3
O4-C5-C6: 131.4
O4-C5-C9: 114.9
C6-C5-C9: 113.6
C5-C6-S7: 110.1
C6-S7-C8: 93.1
S7-C8-C9: 110.9
C8-C9-O10: 124.7
C8-C9-C5: 112.3
O10-C9-C5: 123.1

### C=CCC[C@H](F)c1ccc(F)cc1

bond: length (Å)
C1=C2: 1.332
C2-C3: 1.498
C3-C4: 1.529
C4-C5: 1.518
C5-F6: 1.398
C5-C7: 1.501
C7:C8: 1.395
C8:C9: 1.388
C9:C10: 1.384
C10-F11: 1.343
C10:C12: 1.381
C12:C13: 1.392
C13:C7: 1.391

angle: value (degrees)
C1-C2-C3: 124.7
C2-C3-C4: 112.8
C3-C4-C5: 113.1
C4-C5-F6: 107.3
C4-C5-C7: 113.6
F6-C5-C7: 108.9
C5-C7-C8: 120.2
C5-C7-C13: 120.5
C8-C7-C13: 119.3
C7-C8-C9: 120.7
C8-C9-C10: 118.5
C9-C10-F11: 118.7
C9-C10-C12: 122.4
F11-C10-C12: 118.9

### C#Cc1cnnc([C@H](O)C#C)c1

bond: length (Å)
C1#C2: 1.206
C2-C3: 1.426
C3:C4: 1.409
C4:N5: 1.321
N5:N6: 1.337
N6:C7: 1.322
C7-C8: 1.522
C8-O9: 1.401
C8-C10: 1.470
C10#C11: 1.204
C7:C12: 1.396
C12:C3: 1.379

angle: value (degrees)
C1-C2-C3: 179.2
C2-C3-C4: 120.6
C2-C3-C12: 122.7
C4-C3-C12: 116.7
C3-C4-N5: 123.8
C4-N5-N6: 118.8
N5-N6-C7: 120.5
N6-C7-C8: 114.8
N6-C7-C12: 123.3
C8-C7-C12: 121.9
C7-C8-O9: 111.5
C7-C8-C10: 110.0
O9-C8-C10: 111.3
C8-C10-C11: 178.2

### C[C@H]1C[C@](CO)(N(C)C)[C@H]([Si](C)(C)C)CC[C@@H]1S(N)(=O)=O

bond: length (Å)
C1-C2: 1.529
C2-C3: 1.535
C3-C4: 1.553
C4-C5: 1.536
C5-O6: 1.425
C4-N7: 1.473
N7-C8: 1.447
N7-C9: 1.454
C4-C10: 1.547
C10-Si11: 1.913
Si11-C12: 1.880
Si11-C13: 1.875
Si11-C14: 1.874
C10-C15: 1.539
C15-C16: 1.533
C16-C17: 1.531
C17-S18: 1.793
S18-N19: 1.654
S18=O20: 1.431
S18=O21: 1.431
C17-C2: 1.544

angle: value (degrees)
C1-C2-C3: 108.6
C1-C2-C17: 110.1
C3-C2-C17: 113.4
C2-C3-C4: 117.6
C3-C4-C5: 106.7
C3-C4-N7: 108.3
C3-C4-C10: 109.2
C5-C4-N7: 110.6
C5-C4-C10: 109.4
N7-C4-C10: 112.4
C4-C5-O6: 109.1
C4-N7-C8: 116.4
C4-N7-C9: 114.9
C8-N7-C9: 110.0

### C[C@H]1C[C@](CO)(N(C)C)[C@@H]([Si](C)(C)C)CC[C@@H]1S(N)(=O)=O

bond: length (Å)
C1-C2: 1.528
C2-C3: 1.543
C3-C4: 1.541
C4-C5: 1.543
C5-O6: 1.408
C4-N7: 1.488
N7-C8: 1.456
N7-C9: 1.459
C4-C10: 1.543
C10-Si11: 1.910
Si11-C12: 1.869
Si11-C13: 1.873
Si11-C14: 1.879
C10-C15: 1.547
C15-C16: 1.529
C16-C17: 1.534
C17-S18: 1.797
S18-N19: 1.651
S18=O20: 1.431
S18=O21: 1.431
C17-C2: 1.538

angle: value (degrees)
C1-C2-C3: 108.8
C1-C2-C17: 114.9
C3-C2-C17: 108.7
C2-C3-C4: 118.0
C3-C4-C5: 106.1
C3-C4-N7: 114.0
C3-C4-C10: 111.1
C5-C4-N7: 105.3
C5-C4-C10: 109.7
N7-C4-C10: 110.3
C4-C5-O6: 111.7
C4-N7-C8: 117.9
C4-N7-C9: 114.4
C8-N7-C9: 107.9